Computed bond strengths (gas phase, 298.15 K, ±2 kJ/mol):

CC(C)(C)CC=NCO

bond: radicals formed, bond dissociation enthalpy (kJ/mol)
- O-H: CC(C)(C)CC=NC[O] + [H] (hydrogen atom), 435.8
- C-H: [CH2]C(C)(C)CC=NCO + [H] (hydrogen atom), 428.9
- C-H: CC(C)(C)C[C]=NCO + [H] (hydrogen atom), 403.7
- C-C: [CH2]C(C)(C)C + [CH]=NCO, 381.0
- C-H: CC(C)(C)[CH]C=NCO + [H] (hydrogen atom), 372.8
- C-C: [CH3] (methyl radical) + C[C](C)CC=NCO, 364.9
- C-O: [CH2]N=CCC(C)(C)C + [OH] (hydroxyl radical), 355.8
- C-H: CC(C)(C)CC=N[CH]O + [H] (hydrogen atom), 327.8
- C-C: C[C](C)C (tert-butyl radical) + [CH2]C=NCO, 316.5
- C-N: CC(C)(C)CC=[N] + [CH2]O, 310.9

CC(C)(C)CC=NCS

- C-H: [CH2]C(C)(C)CC=NCS + [H] (hydrogen atom), 426.7
- C-H: CC(C)(C)C[C]=NCS + [H] (hydrogen atom), 405.2
- C-C: [CH2]C(C)(C)C + [CH]=NCS, 383.7
- C-H: CC(C)(C)[CH]C=NCS + [H] (hydrogen atom), 371.7
- S-H: CC(C)(C)CC=NC[S] + [H] (hydrogen atom), 366.2
- C-C: [CH3] (methyl radical) + C[C](C)CC=NCS, 364.9
- C-H: CC(C)(C)CC=N[CH]S + [H] (hydrogen atom), 344.9
- C-C: C[C](C)C (tert-butyl radical) + [CH2]C=NCS, 316.3
- C-N: CC(C)(C)CC=[N] + [CH2]S, 286.2
- C-S: [CH2]N=CCC(C)(C)C + [SH] (sulfanyl radical), 263.0

CC(C)(C)CC=NCS(C)(=O)=O

- C-H: [CH2]S(=O)(=O)CN=CCC(C)(C)C + [H] (hydrogen atom), 437.8
- C-H: [CH2]C(C)(C)CC=NCS(C)(=O)=O + [H] (hydrogen atom), 428.6
- C-H: CC(C)(C)C[C]=NCS(C)(=O)=O + [H] (hydrogen atom), 411.3
- C-C: [CH2]C(C)(C)C + [CH]=NCS(C)(=O)=O, 397.3
- C-H: CC(C)(C)CC=N[CH]S(C)(=O)=O + [H] (hydrogen atom), 389.8
- C-H: CC(C)(C)[CH]C=NCS(C)(=O)=O + [H] (hydrogen atom), 372.6
- C-C: [CH3] (methyl radical) + C[C](C)CC=NCS(C)(=O)=O, 365.0
- C-N: CC(C)(C)CC=[N] + [CH2]S(C)(=O)=O, 330.3
- C-C: C[C](C)C (tert-butyl radical) + [CH2]C=NCS(C)(=O)=O, 322.1
- C-S: CC(C)(C)CC=NC[S](=O)=O + [CH3] (methyl radical), 305.9
- C-S: [CH2]N=CCC(C)(C)C + C[S](=O)=O, 257.3

CC(C)(C)CC=NC[N+](=O)[O-]

- C-H: [CH2]C(C)(C)CC=NC[N+](=O)[O-] + [H] (hydrogen atom), 426.6
- C-H: CC(C)(C)C[C]=NC[N+](=O)[O-] + [H] (hydrogen atom), 408.2
- C-C: [CH2]C(C)(C)C + [CH]=NC[N+](=O)[O-], 391.6
- C-H: CC(C)(C)[CH]C=NC[N+](=O)[O-] + [H] (hydrogen atom), 373.0
- C-C: [CH3] (methyl radical) + C[C](C)CC=NC[N+](=O)[O-], 364.7
- C-H: CC(C)(C)CC=N[CH][N+](=O)[O-] + [H] (hydrogen atom), 360.3
- C-C: C[C](C)C (tert-butyl radical) + [CH2]C=NC[N+](=O)[O-], 322.6
- C-N: CC(C)(C)CC=[N] + [CH2][N+](=O)[O-], 310.2
- C-N: [CH2]N=CCC(C)(C)C + O=[N+][O-], 203.1